Computed positions (Å), relaxed molecules. Atoms in no particular order

atom x y z
H1 2.45 -0.03 1.55
H2 -0.09 -0.68 1.35
O3 -2.64 -0.03 0.69
C4 1.56 0.58 1.77
O5 0.91 -0.10 -0.36
H6 0.93 -0.30 -2.99
H7 0.35 -1.98 -2.97
C8 -0.66 1.33 0.89
H9 -2.03 -0.70 0.34
H10 -0.30 2.34 1.00
H11 1.93 -1.54 -2.25
C12 0.34 0.24 0.93
C13 0.23 -0.97 -1.11
H14 -2.66 1.98 0.90
C15 0.90 -1.22 -2.42
O16 -0.81 -1.48 -0.76
C17 -1.98 1.14 0.83
O18 1.57 1.43 2.62

SMILES: CC(=O)O[C@@H](C=O)/C=C\O

---

atom x y z
C1 0.34 -0.40 -1.81
C2 0.15 1.36 -0.23
H3 0.56 -0.94 -2.72
H4 -0.60 0.04 2.66
N5 -1.29 3.53 0.04
H6 1.12 1.53 0.25
H7 0.86 -2.97 -0.11
C8 0.37 0.94 -1.68
C9 -0.65 2.58 -0.08
H10 -1.58 0.18 0.20
H11 0.33 -2.39 2.46
C12 -0.30 -0.45 1.75
C13 0.16 -1.72 1.64
C14 -0.51 0.09 0.37
C15 0.40 -2.06 0.23
C16 0.05 -0.99 -0.51
H17 0.57 1.66 -2.46

SMILES: N#C[C@@H]1C=CC2=CC=C[C@H]21